# Calculated enthalpies of isomers (gas phase, 298.15 K)

## C7H8O2 (±0.018 eV)

isomer: ΔH relative to the lowest isomer listed (eV)
OCOc1ccccc1: 0.000
Oc1ccc(C2CC2)o1: 1.175
C#C[C@@H]1CC[C@@H](O)C1=O: 1.566
C#CC/C=C/OC(C)=O: 1.712
C=C/C=C(/C=O)[C@@H]1CO1: 2.126
C#CC/C=C(\O)CC=O: 2.192

## C6H10F3N5 (±0.03 eV)

CN(C)CNc1ncn(C(F)(F)F)n1: 0.000
CNc1c(NN)c(F)nn1C(C)(F)F: 1.232

## C10H13NSi (±0.01 eV)

[SiH3]/N=C/C=C/Cc1ccccc1: 0.000
[SiH3]/N=C/C=C\Cc1ccccc1: 0.099
[SiH3]/N=C\C=C\Cc1ccccc1: 0.108
[SiH3]/N=C\C=C/Cc1ccccc1: 0.206

## C9H13NO2S (±0.02 eV)

CS(=O)(=O)[C@@H]1C=CCC[C@H]1CC#N: 0.000
CS(=O)(=O)[C@@H]1CCC=C[C@H]1CC#N: 0.007
CC(=O)N[C@H]1C=C[C@@H]([S@@](C)=O)C=C1: 0.239
C=C[C@@H](C#N)C[C@H](C=C)S(C)(=O)=O: 0.975
C=C[C@@H](S/C=C\[N+](=O)[O-])C1CCC1: 3.901

## C15H26F2N2O2S (±0.014 eV)

CC(C)[C@@H]1CC[C@@H]1NC(=O)[C@]1(CO)CCC[C@@](N)(C(F)F)S1: 0.000
CC(C)[C@@H]1CC[C@@H]1NC(=O)[C@@]1(CO)CCC[C@@](N)(C(F)F)S1: 0.077

## C15H27N7O2 (±0.04 eV)

NN[C@@H](N)c1cocc1C(=O)N[C@H]1C[C@@H]2CNCC[C@@H]2CNCN1: 0.000
CN(c1c(C(=O)CNN)cc(NN)nc1CCO)[C@@H]1CCCNC1: 0.934
N#C[C@@]12CNCN[C@@H]1CC[C@H](/C(CC1CNCNC1)=N\O)[C@H]2NO: 2.008

## C5H14N2O2Si (±0.02 eV)

CC(=O)NCO[SiH2]N(C)C: 0.000
N[C@@H](CCO)C(=O)NC[SiH3]: 1.759
COCCNC(=O)[C@@H](N)[SiH3]: 2.249
CN(C[Si](C)(C)C)[N+](=O)[O-]: 4.052

## C13H28N2O (±0.011 eV)

CO[C@@H]1CCC[C@@H](C(C)(C)C)CC[C@@H]1NN: 0.000
CO[C@@H]1CCC[C@H](C(C)(C)C)CC[C@H]1NN: 0.021
CO[C@@H]1CCC[C@@H](C(C)(C)C)CC[C@H]1NN: 0.034
CO[C@@H]1CCC[C@H](C(C)(C)C)CC[C@@H]1NN: 0.080